Bonds broken and formed (computed, isolated molecules, 298.15 K, bond dissociation enthalpies in kJ/mol, from a machine-learned potential, ±2 kJ/mol):

CSCCC(C)Cl + bromine (BrBr) → CSCCBr + CC(Cl)Br: ΔH -7.6 kJ/mol
  broken: C-C in CSCCC(C)Cl 366.8, Br-Br in bromine (BrBr) 192.5
  formed: C-Br in CSCCBr 294.4, C-Br in CC(Cl)Br 272.5